## Computed geometry and vibrations (isolated molecules, Å, at the energy minimum)

### COC(=O)/C=N\C(C)=O, C5H7NO3

16
COC(=O)/C=N\C(C)=O
C 2.88 -0.35 1.05
O 1.74 0.51 1.24
C 0.69 0.20 0.48
O 0.63 -0.72 -0.29
C -0.45 1.15 0.74
N -1.46 1.25 -0.01
C -1.58 0.52 -1.22
C -2.45 -0.70 -1.12
O -1.13 0.98 -2.25
H 3.64 0.02 1.72
H 3.22 -0.29 0.02
H 2.62 -1.38 1.28
H -0.37 1.77 1.63
H -2.43 -1.22 -2.07
H -3.47 -0.39 -0.88
H -2.09 -1.34 -0.33

Frequencies (harmonic, cm-1): 40, 76, 110, 125, 145, 158, 231, 284, 345, 446, 461, 588, 620, 731, 771, 795, 938, 945, 1010, 1029, 1070, 1186, 1212, 1223, 1274, 1395, 1403, 1473, 1480, 1485, 1497, 1506, 1722, 1784, 1802, 3059, 3070, 3138, 3152, 3155, 3174, 3190
Zero-point energy: 76.2 kcal/mol
Entropy at 298.15 K (vibrations below 60 cm^-1 counted as 60): 410.1 J/(mol K)
Rotational constants (GHz): 3.737, 0.956, 0.898

### COC(=O)CC(=O)/N=C/B(O)O, C5H8BNO5

20
COC(=O)CC(=O)/N=C/B(O)O
C -1.63 1.86 2.65
O -2.07 1.21 1.45
C -1.27 0.22 1.03
O -0.25 -0.10 1.58
C -1.83 -0.43 -0.21
C -0.85 -1.42 -0.79
O -1.04 -2.61 -0.80
N 0.27 -0.82 -1.40
C 1.44 -1.08 -0.94
B 2.66 -0.43 -1.69
O 3.92 -0.70 -1.26
O 2.44 0.38 -2.76
H -0.66 2.32 2.48
H -2.38 2.61 2.86
H -1.55 1.15 3.46
H -2.75 -0.96 0.06
H -2.08 0.33 -0.94
H 1.55 -1.72 -0.06
H 4.59 -0.26 -1.78
H 1.49 0.44 -2.92

Frequencies (harmonic, cm-1): 19, 28, 54, 91, 108, 135, 149, 161, 174, 234, 302, 338, 381, 420, 505, 540, 592, 614, 626, 662, 689, 772, 833, 882, 921, 971, 996, 1025, 1041, 1061, 1161, 1186, 1215, 1237, 1273, 1325, 1371, 1406, 1450, 1481, 1485, 1498, 1508, 1672, 1779, 1795, 3069, 3082, 3083, 3140, 3154, 3186, 3799, 3856
Zero-point energy: 92.3 kcal/mol
Entropy at 298.15 K (vibrations below 60 cm^-1 counted as 60): 479.9 J/(mol K)
Rotational constants (GHz): 1.381, 0.473, 0.402

### COC(=O)CC(=O)/N=C\B(O)O, C5H8BNO5

20
COC(=O)CC(=O)/N=C\B(O)O
C -2.19 1.48 -2.04
O -0.81 1.13 -2.20
C -0.23 0.66 -1.09
O -0.79 0.54 -0.03
C 1.23 0.33 -1.33
C 1.82 -0.31 -0.10
O 2.64 0.25 0.59
N 1.41 -1.63 0.09
C 0.70 -1.97 1.10
B 0.15 -1.04 2.26
O -1.05 -1.41 2.79
O 0.84 0.00 2.78
H -2.29 2.28 -1.30
H -2.52 1.82 -3.01
H -2.77 0.62 -1.72
H 1.30 -0.33 -2.19
H 1.76 1.25 -1.55
H 0.46 -3.04 1.15
H -1.33 -0.82 3.49
H 1.66 0.18 2.32

Frequencies (harmonic, cm-1): 30, 42, 69, 91, 139, 154, 168, 180, 202, 256, 319, 364, 391, 429, 489, 553, 591, 617, 656, 696, 706, 780, 794, 852, 916, 959, 985, 1030, 1038, 1104, 1164, 1186, 1215, 1238, 1276, 1337, 1372, 1407, 1451, 1475, 1482, 1498, 1508, 1694, 1740, 1786, 3070, 3086, 3090, 3144, 3155, 3188, 3760, 3855
Zero-point energy: 92.6 kcal/mol
Entropy at 298.15 K (vibrations below 60 cm^-1 counted as 60): 468.4 J/(mol K)
Rotational constants (GHz): 1.330, 0.666, 0.527

### COC(=O)CC(=O)/N=C/C(F)F, C6H7F2NO3

19
COC(=O)CC(=O)/N=C/C(F)F
C 2.87 -1.63 -0.62
O 2.47 -0.25 -0.51
C 1.36 -0.06 0.21
O 0.72 -0.94 0.72
C 1.03 1.41 0.32
C -0.34 1.60 0.93
O -0.53 2.08 2.01
N -1.40 1.25 0.06
C -2.08 0.22 0.32
C -3.23 -0.13 -0.58
F -2.98 -1.33 -1.17
F -4.35 -0.28 0.17
H 3.09 -2.03 0.36
H 2.07 -2.21 -1.08
H 3.75 -1.62 -1.24
H 1.08 1.87 -0.67
H 1.77 1.89 0.96
H -1.89 -0.45 1.16
H -3.40 0.62 -1.35

Frequencies (harmonic, cm-1): 23, 28, 61, 95, 106, 118, 149, 168, 184, 278, 311, 372, 394, 436, 464, 582, 604, 634, 671, 780, 877, 921, 961, 985, 1038, 1110, 1131, 1156, 1173, 1186, 1216, 1241, 1275, 1336, 1373, 1381, 1424, 1451, 1481, 1498, 1508, 1741, 1787, 1795, 3070, 3083, 3116, 3131, 3142, 3156, 3188
Zero-point energy: 84.9 kcal/mol
Entropy at 298.15 K (vibrations below 60 cm^-1 counted as 60): 473.8 J/(mol K)
Rotational constants (GHz): 1.347, 0.504, 0.395

### COC(=O)CC(=O)/N=C\C1CCC1, C9H13NO3

26
COC(=O)CC(=O)/N=C\C1CCC1
C -2.76 0.88 2.90
O -1.39 1.31 2.98
C -0.70 1.15 1.84
O -1.16 0.68 0.83
C 0.71 1.68 1.99
C 1.62 1.16 0.90
O 2.25 1.89 0.17
N 1.79 -0.23 0.93
C 1.45 -0.96 -0.05
C 0.77 -0.56 -1.31
C -0.48 -1.37 -1.73
C 0.02 -1.31 -3.19
C 1.44 -1.03 -2.63
H -2.80 -0.19 2.72
H -3.28 1.41 2.11
H -3.19 1.12 3.87
H 1.09 1.39 2.96
H 0.68 2.76 1.93
H 1.67 -2.03 0.05
H 0.57 0.50 -1.33
H -1.44 -0.94 -1.48
H -0.43 -2.39 -1.34
H -0.38 -0.44 -3.70
H -0.11 -2.19 -3.81
H 1.99 -1.96 -2.48
H 2.07 -0.31 -3.15

Frequencies (harmonic, cm-1): 20, 35, 53, 71, 103, 120, 148, 163, 165, 195, 293, 344, 364, 390, 446, 460, 595, 618, 656, 701, 772, 791, 803, 846, 912, 917, 932, 944, 974, 984, 989, 1043, 1054, 1098, 1169, 1186, 1200, 1210, 1216, 1240, 1249, 1251, 1259, 1263, 1272, 1282, 1355, 1372, 1433, 1448, 1480, 1483, 1492, 1497, 1508, 1517, 1718, 1760, 1790, 3054, 3058, 3067, 3072, 3080, 3082, 3118, 3127, 3134, 3136, 3144, 3151, 3184
Zero-point energy: 134.5 kcal/mol
Entropy at 298.15 K (vibrations below 60 cm^-1 counted as 60): 490.9 J/(mol K)
Rotational constants (GHz): 1.228, 0.495, 0.390